# Computed reaction thermochemistry (isolated molecules, 298.15 K, from a machine-learned potential, ±3 kJ/mol)

reaction                                                                                                  type                                                            heat of reaction (kJ/mol)  ΔG (kJ/mol)
O=C(Cc1ccc(OCCl)cc1)NCC1CC1 + hydrogen chloride, Cl → COc1ccc(CC(=O)NCC2CC2)cc1 + chlorine, ClCl          reverse of the chlorination of a saturated carbon               125                        121
COc1ccc(C(Cl)C(=O)NCNC(C)=O)cc1 + hydrogen chloride, Cl → COc1ccc(CC(=O)NCNC(C)=O)cc1 + chlorine, ClCl    reverse of the chlorination of a saturated carbon               110                        105
COc1ccc(CNC(C)=O)cc1[N+](=O)[O-] + water, O → COc1ccc(CNC(C)=O)cc1 + nitric acid, O[N+](=O)[O-]           reverse of the nitration of the aromatic ring with nitric acid  106                        100
C=CNC(=O)CP(C)(C)=O + water, O → CP(C)(=O)CC(=O)NCCO                                                      reverse of the loss of water                                    -40                        11
CP(=O)(CCl)CC(=O)NC[N+](=O)[O-] + hydrogen chloride, Cl → CP(C)(=O)CC(=O)NC[N+](=O)[O-] + chlorine, ClCl  reverse of the chlorination of a saturated carbon               93                         90
CCCCCNC(=O)CP(C)C → CP(C)CC(=O)NCC1CCC1 + hydrogen, [H][H]                                                reverse of the opening of the four-membered ring with hydrogen  141                        109